## Acidities (computed, isolated molecules, 298.15 K, from a machine-learned potential, ±0.02 eV)

### CC(=O)CCCCC1CC1

ion formed,atom,deprotonation enthalpy (eV)
[CH2-]C(=O)CCCCC1CC1,C,15.847
CC(=O)[CH-]CCCC1CC1,C,15.862

### CC(=O)CCCCCc1ccccc1

ion formed,atom,deprotonation enthalpy (eV)
CC(=O)[CH-]CCCCc1ccccc1,C,15.513
[CH2-]C(=O)CCCCCc1ccccc1,C,15.614

### CC(=O)CCCCN=[N+]=[N-]

ion formed,atom,deprotonation enthalpy (eV)
CC(=O)[CH-]CCCN=[N+]=[N-],C,15.602
[CH2-]C(=O)CCCCN=[N+]=[N-],C,15.713

### CC(=O)CCCCOC(C)=O

ion formed,atom,deprotonation enthalpy (eV)
CC(=O)[CH-]CCCOC(C)=O,C,15.646
[CH2-]C(=O)CCCCOC(C)=O,C,15.680
[CH2-]C(=O)OCCCCC(C)=O,C,15.726

### CC(=O)CCCCOS(=O)(=O)O

ion formed,atom,deprotonation enthalpy (eV)
CC(=O)CCCCOS(=O)(=O)[O-],O,13.546

### CC(=O)CCCCO[N+](=O)[O-]

ion formed,atom,deprotonation enthalpy (eV)
CC(=O)[CH-]CCCO[N+](=O)[O-],C,15.464
[CH2-]C(=O)CCCCO[N+](=O)[O-],C,15.589

### CC(=O)CCCCP(C)(C)=O

ion formed,atom,deprotonation enthalpy (eV)
CC(=O)[CH-]CCCP(C)(C)=O,C,15.445
[CH2-]C(=O)CCCCP(C)(C)=O,C,15.550

### CC(=O)NCCCCC(=O)O

ion formed,atom,deprotonation enthalpy (eV)
CC(=O)NCCCCC(=O)[O-],O,14.301
CC(=O)[N-]CCCCC(=O)O,N,15.245
CC(=O)NCCC[CH-]C(=O)O,C,15.300
[CH2-]C(=O)NCCCCC(=O)O,C,16.168

### CC(=O)NCCCCC(C)(C)C

ion formed,atom,deprotonation enthalpy (eV)
CC(=O)[N-]CCCCC(C)(C)C,N,15.489
[CH2-]C(=O)NCCCCC(C)(C)C,C,16.230

### CC(=O)NCCCCC(C)C

ion formed,atom,deprotonation enthalpy (eV)
CC(=O)[N-]CCCCC(C)C,N,15.565
[CH2-]C(=O)NCCCCC(C)C,C,16.251

### CC(=O)NCCCCC=O

ion formed,atom,deprotonation enthalpy (eV)
CC(=O)NCCC[CH-]C=O,C,14.963
CC(=O)[N-]CCCCC=O,N,15.268
[CH2-]C(=O)NCCCCC=O,C,16.074

### CC(=O)NCCCCCc1ccccc1

ion formed,atom,deprotonation enthalpy (eV)
CC(=O)[N-]CCCCCc1ccccc1,N,15.438
[CH2-]C(=O)NCCCCCc1ccccc1,C,16.146